Bird cut from silicon carbide, C11H26Si12, heated, 1.5 ps at each temperature, computed:

| temperature (K) | bonds left from before heating | pieces | outcome |
| --- | --- | --- | --- |
| 300 | 100% | 1 | holds its shape |
| 700 | 100% | 1 | holds its shape |
| 1100 | 100% | 1 | holds its shape |
| 1600 | 100% | 1 | holds its shape |
| 2200 | 100% | 1 | holds its shape |

* * *

Octopus cut from copper, Cu70:

Root-mean-square spreads of the atoms along three axes (Å): as cut 4.7 × 4.5 × 2.6, relaxed 3.0 × 2.6 × 2.1

Energy released: 64.1 eV, error not measured

* * *

Spider cut from silver, Ag62:

Root-mean-square spreads of the atoms along three axes (Å): as cut 4.9 × 4.4 × 2.5, relaxed 3.4 × 2.9 × 2.2

Energy released: 43.5 eV, error not measured

* * *

Table cut from silver, Ag28:

Root-mean-square spreads of the atoms along three axes (Å): as cut 3.7 × 3.7 × 3.0, relaxed 2.9 × 2.4 × 1.4

Energy released: 22.4 eV, error not measured